Distorted molecules: calculated positions (pm), displacements from the relaxed shape (pm), forces (nN, ±0.014) and work on the way back, half of force times distance (zJ); atoms in the order of the SMILES, hydrogens last

O=C(Cc1ccccc1)C[C@@H](O)c1cccs1:

| atom | x (pm) | y (pm) | z (pm) | dx (pm) | dy (pm) | dz (pm) | Fx (nN) | Fy (nN) | Fz (nN) | work (zJ) |
| --- | --- | --- | --- | --- | --- | --- | --- | --- | --- | --- |
| O1 | -1.4 | -197.1 | -219.5 | 5.2 | 2.4 | -8.9 | 1.041 | 2.826 | 9.242 | 35 |
| C2 | 26.3 | -166.6 | -91.9 | 1.9 | 3.5 | 4.9 | -0.612 | -4.450 | -8.992 | 30 |
| C3 | 164.7 | -196.4 | -44.0 | 0.2 | -1.9 | 0.8 | 1.231 | -2.382 | 0.518 | -3 |
| C4 | 237.7 | -62.4 | -27.8 | -0.8 | 1.2 | 3.6 | -1.813 | -5.043 | -2.806 | 7 |
| C5 | 266.7 | 4.4 | -144.8 | 0.6 | -8.0 | 0.4 | 0.280 | 4.603 | -1.866 | 19 |
| C6 | 329.0 | 132.6 | -134.3 | -3.3 | -1.4 | -0.1 | -0.326 | -0.695 | -3.396 | -1 |
| C7 | 368.0 | 183.4 | -14.6 | -3.5 | 2.1 | -5.2 | -0.526 | -3.537 | 6.339 | 19 |
| C8 | 346.8 | 108.2 | 106.9 | 2.6 | 1.8 | 2.6 | -3.620 | -4.482 | -5.568 | 16 |
| C9 | 272.2 | -24.4 | 94.8 | -5.4 | -9.0 | 1.6 | 6.014 | 11.036 | -0.589 | 66 |
| C10 | -70.7 | -113.8 | 6.8 | 2.4 | -8.5 | 8.4 | 0.031 | 8.321 | -3.995 | 52 |
| C11 | -199.1 | -57.3 | -66.5 | 0.9 | -1.3 | 4.3 | 1.539 | 0.517 | -0.718 | 1 |
| O12 | -269.0 | -158.9 | -131.4 | 2.6 | 5.2 | -4.2 | -1.792 | -1.009 | 0.671 | 6 |
| C13 | -290.3 | 19.2 | 25.7 | -0.7 | 4.1 | 0.3 | 0.751 | -10.432 | -0.984 | 22 |
| C14 | -291.2 | 143.2 | 52.5 | 5.3 | -6.3 | 3.2 | -1.870 | 11.086 | 0.975 | 38 |
| C15 | -390.3 | 185.3 | 157.5 | -3.7 | 3.0 | 3.2 | 5.101 | -4.940 | -4.734 | 24 |
| C16 | -440.0 | 71.3 | 204.2 | 6.0 | -0.3 | -3.4 | -4.419 | 0.344 | 4.350 | 21 |
| S17 | -397.4 | -76.2 | 135.5 | -3.8 | -3.9 | 4.7 | 1.894 | 1.096 | -2.045 | 11 |
| H18 | 220.6 | -267.4 | -116.6 | 5.9 | -6.5 | -1.6 | -1.756 | 2.118 | 1.670 | 13 |
| H19 | 155.5 | -252.3 | 55.7 | -3.1 | -8.9 | 3.1 | 0.387 | 1.463 | -1.919 | 10 |
| H20 | 226.5 | -25.0 | -244.4 | -9.0 | -0.7 | -2.0 | 0.797 | -0.273 | 1.637 | 5 |
| H21 | 354.4 | 199.9 | -220.5 | 1.0 | 8.0 | 2.5 | -0.935 | -1.924 | 0.766 | 7 |
| H22 | 420.6 | 272.7 | -1.7 | -2.5 | -3.2 | -0.7 | 0.961 | 2.211 | -0.455 | 5 |
| H23 | 379.2 | 138.7 | 201.3 | 4.6 | -3.5 | -0.4 | 0.755 | 0.969 | 1.892 | 0 |
| H24 | 262.2 | -74.4 | 181.1 | 5.5 | -0.7 | -0.9 | -1.190 | -3.327 | 4.307 | 4 |
| H25 | -21.4 | -19.9 | 56.8 | 1.6 | 3.2 | 6.7 | -1.066 | -2.784 | -1.095 | 9 |
| H26 | -96.7 | -178.4 | 80.2 | 3.3 | 0.6 | 5.4 | -1.068 | -3.638 | 3.571 | -7 |
| H27 | -166.8 | 13.5 | -145.0 | 4.5 | -2.1 | 3.7 | 0.446 | 0.001 | 0.773 | -2 |
| H28 | -212.4 | -205.5 | -193.3 | -1.0 | -0.8 | -2.6 | 0.742 | 0.439 | 0.016 | 1 |
| H29 | -243.0 | 222.6 | -10.0 | -3.4 | 0.6 | -3.0 | -0.147 | -1.617 | 1.070 | 2 |
| H30 | -399.4 | 283.3 | 182.6 | 7.8 | 0.4 | -4.8 | -1.143 | 3.725 | 1.624 | 8 |
| H31 | -515.6 | 69.1 | 282.8 | 4.0 | 2.0 | -3.3 | 0.309 | -0.217 | -0.261 | -1 |

Sum of the work: 418 zJ. Energy above the relaxed shape: 432 zJ

C=C/C=C(/C)C(N)=O:

| atom | x (pm) | y (pm) | z (pm) | dx (pm) | dy (pm) | dz (pm) | Fx (nN) | Fy (nN) | Fz (nN) | work (zJ) |
| --- | --- | --- | --- | --- | --- | --- | --- | --- | --- | --- |
| C1 | -150.9 | -246.6 | -51.6 | 2.5 | 0.3 | 2.4 | -1.165 | -1.914 | -1.781 | 4 |
| C2 | -58.7 | -151.8 | -58.3 | 2.4 | -1.9 | -4.8 | -3.688 | 2.434 | 5.579 | 20 |
| C3 | -62.3 | -41.1 | 45.0 | -3.2 | 4.1 | -2.5 | 3.861 | -0.614 | -3.355 | 3 |
| C4 | 31.0 | 57.9 | 50.8 | 5.6 | -1.2 | -5.6 | -5.027 | 1.700 | 5.260 | 30 |
| C5 | 27.1 | 157.0 | 177.5 | 2.4 | 4.1 | 4.4 | -5.218 | 0.403 | -7.105 | 21 |
| C6 | 136.1 | 92.6 | -40.7 | 2.1 | 5.4 | 2.4 | -5.265 | -3.102 | -6.705 | 22 |
| N7 | 102.1 | 87.1 | -178.2 | 4.3 | 3.2 | -3.8 | -4.419 | -1.085 | 5.098 | 21 |
| O8 | 245.7 | 107.2 | -5.8 | -1.6 | -6.4 | 1.7 | 7.708 | 2.083 | 2.571 | 11 |
| H9 | -151.0 | -323.2 | -129.5 | 1.3 | 1.8 | -1.0 | 0.025 | 0.064 | 0.607 | 0 |
| H10 | -234.7 | -251.4 | 16.7 | -3.0 | -1.5 | -3.9 | 0.341 | 0.406 | 0.337 | 1 |
| H11 | 12.7 | -158.8 | -130.5 | -3.7 | -8.9 | -1.6 | 3.167 | 0.375 | -2.701 | 5 |
| H12 | -130.6 | -49.4 | 126.2 | 1.6 | 7.1 | -0.7 | -0.842 | -0.314 | 0.519 | 2 |
| H13 | -48.6 | 127.5 | 247.5 | 4.0 | 2.2 | 3.0 | -0.336 | -0.152 | 0.409 | 0 |
| H14 | 8.2 | 262.1 | 137.8 | 0.4 | 6.4 | -3.0 | 0.294 | -2.045 | 1.106 | 8 |
| H15 | 120.0 | 150.9 | 211.6 | -1.8 | 0.3 | -10.9 | 6.135 | 0.097 | 3.210 | 23 |
| H16 | 169.0 | 115.6 | -240.6 | 3.0 | 1.4 | 1.2 | 2.405 | 1.237 | -2.847 | -3 |
| H17 | 1.8 | 80.9 | -200.5 | 0.6 | 0.3 | 0.0 | 2.022 | 0.429 | -0.201 | -1 |

Sum of the work: 169 zJ. Energy above the relaxed shape: 169 zJ

CC#CCC=C=CC(=O)O:

| atom | x (pm) | y (pm) | z (pm) | dx (pm) | dy (pm) | dz (pm) | Fx (nN) | Fy (nN) | Fz (nN) | work (zJ) |
| --- | --- | --- | --- | --- | --- | --- | --- | --- | --- | --- |
| C1 | 167.8 | -28.2 | 356.0 | 0.0 | 0.0 | 0.0 | 0.008 | -0.039 | 0.014 | 0 |
| C2 | 89.4 | 34.1 | 249.7 | 0.0 | 0.0 | 0.0 | 0.020 | -0.024 | 0.040 | 0 |
| C3 | 23.9 | 85.1 | 162.4 | 0.0 | 0.0 | 0.0 | -0.059 | 0.056 | -0.073 | 0 |
| C4 | -53.1 | 146.1 | 53.9 | 0.0 | 0.0 | 0.0 | 0.047 | 0.147 | 0.525 | 0 |
| C5 | 10.9 | 120.6 | -80.5 | 0.0 | 0.0 | 0.0 | 6.362 | 6.009 | 9.991 | 0 |
| C6 | -45.9 | 66.6 | -171.3 | 5.0 | 4.7 | 7.9 | -10.168 | -9.791 | -16.264 | 113 |
| C7 | -113.9 | 1.9 | -277.4 | 0.0 | 0.0 | 0.0 | 3.185 | 2.827 | 4.999 | 0 |
| C8 | -112.0 | -144.3 | -297.2 | 0.0 | 0.0 | 0.0 | 0.179 | 0.653 | 0.316 | 0 |
| O9 | -168.7 | -200.2 | -387.7 | 0.0 | 0.0 | 0.0 | -0.064 | -0.034 | -0.080 | 0 |
| O10 | -40.5 | -210.0 | -204.0 | 0.0 | 0.0 | 0.0 | 0.062 | -0.173 | 0.066 | 0 |
| H11 | 121.7 | -121.4 | 388.2 | 0.0 | 0.0 | 0.0 | 0.004 | 0.022 | -0.008 | 0 |
| H12 | 175.2 | 37.8 | 442.2 | 0.0 | 0.0 | 0.0 | -0.004 | 0.011 | 0.010 | 0 |
| H13 | 268.5 | -50.4 | 321.4 | 0.0 | 0.0 | 0.0 | 0.002 | 0.001 | -0.005 | 0 |
| H14 | -59.6 | 253.8 | 70.3 | 0.0 | 0.0 | 0.0 | 0.011 | -0.003 | -0.018 | 0 |
| H15 | -154.9 | 107.2 | 53.6 | 0.0 | 0.0 | 0.0 | 0.038 | -0.007 | -0.038 | 0 |
| H16 | 113.8 | 152.0 | -93.9 | 0.0 | 0.0 | 0.0 | 0.191 | 0.163 | 0.251 | 0 |
| H17 | -171.2 | 57.4 | -350.5 | 0.0 | 0.0 | 0.0 | 0.175 | 0.145 | 0.255 | 0 |
| H18 | -46.5 | -303.4 | -227.4 | 0.0 | 0.0 | 0.0 | 0.010 | 0.041 | 0.022 | 0 |

Sum of the work: 113 zJ. Energy above the relaxed shape: 109 zJ